# Deprotonation enthalpies (computed, isolated molecules, 298.15 K, ±0.02 eV)

## CC(=O)c1ccc(F)nn1

ion formed              atom  deprotonation enthalpy (eV)
[CH2-]C(=O)c1ccc(F)nn1  C     15.361

## CCCNC(=O)OCC1CC1

ion formed           atom  deprotonation enthalpy (eV)
CCC[N-]C(=O)OCC1CC1  N     15.621

## C[Si](C)(C)C1CCC(c2ccncc2)C1=O

ion formed                         atom  deprotonation enthalpy (eV)
C[Si](C)(C)C1CC[C-](c2ccncc2)C1=O  C     14.681
C[Si](C)(C)[C-]1CCC(c2ccncc2)C1=O  C     15.101